**Reaction enthalpies from bond strengths, computed (gas phase, 298.15 K, bond dissociation enthalpies in kJ/mol, ±2 kJ/mol)**

CC(=O)CC(=O)OCC(C)C + chlorine (ClCl) -> CC(=O)CC(=O)OCC(C)(C)Cl + hydrogen chloride (Cl); broken C-H in CC(=O)CC(=O)OCC(C)C 405.6, Cl-Cl in chlorine (ClCl) 242.0; formed C-Cl in CC(=O)CC(=O)OCC(C)(C)Cl 352.3, H-Cl in hydrogen chloride (Cl) 431.1; ΔH 647.6 - 783.4 = -135.8 kJ/mol

CSc1nc2ccc(Br)cc2[nH]1 + chlorine (ClCl) -> hydrogen chloride (Cl) + CSc1nc2cc(Cl)c(Br)cc2[nH]1; broken H-C in CSc1nc2ccc(Br)cc2[nH]1 478.3, Cl-Cl in chlorine (ClCl) 242.0; formed H-Cl in hydrogen chloride (Cl) 431.1, C-Cl in CSc1nc2cc(Cl)c(Br)cc2[nH]1 400.5; ΔH 720.3 - 831.6 = -111.3 kJ/mol

NC(=O)CNCC1CC1 + water (O) -> NC(=O)CNCO + cyclopropane (C1CC1); broken C-C in NC(=O)CNCC1CC1 388.4, O-H in water (O) 496.4; formed C-O in NC(=O)CNCO 388.7, C-H in cyclopropane (C1CC1) 454.7; ΔH 884.8 - 843.4 = 41.4 kJ/mol

COC(=O)COC(=O)CCl + water (O) -> O=C(O)COC(=O)CCl + methanol (CO); broken C-O in COC(=O)COC(=O)CCl 423.4, O-H in water (O) 496.4; formed C-O in O=C(O)COC(=O)CCl 459.4, O-H in methanol (CO) 438.1; ΔH 919.8 - 897.5 = 22.3 kJ/mol